Distorted molecules: computed positions (Å), relaxed positions (Å), forces (kcal/mol/Å, ±0.2) and work on the way back, half of force times distance (kcal/mol); atoms in the order of the SMILES, hydrogens last

## C#CC[C@@H]1CC[C@H](COC)C1=O

atom x y z x0 y0 z0 Fx Fy Fz work
C1 -1.815 -1.929 3.800 -1.757 -1.759 3.779 332.8 94.1 -305.9 20.9
C2 -0.884 -1.439 2.869 -0.868 -1.513 3.002 -126.1 -88.8 163.2 13.1
C3 0.360 -1.141 1.974 0.191 -1.185 2.052 -186.8 -50.9 5.9 17.1
C4 0.037 0.167 1.428 0.039 0.221 1.486 63.8 79.1 78.7 4.5
C5 -1.174 0.509 0.715 -1.210 0.483 0.647 -35.7 -83.1 -111.0 5.5
C6 -1.019 1.704 -0.205 -0.824 1.674 -0.245 104.0 -116.3 -95.4 13.8
C7 0.672 1.341 -0.650 0.661 1.470 -0.575 -22.0 162.7 85.5 13.8
C8 0.984 0.850 -1.920 0.926 0.786 -1.901 -89.8 -45.8 -87.9 3.2
O9 0.136 -0.354 -1.899 0.229 -0.442 -1.916 49.8 -46.4 -80.0 5.0
C10 0.580 -1.171 -3.141 0.522 -1.187 -3.077 -144.2 1.0 13.1 4.6
C11 1.209 0.435 0.582 1.183 0.579 0.551 -183.2 127.9 -104.4 13.2
O12 2.312 0.239 0.617 2.323 0.198 0.657 193.5 -64.3 36.7 3.1
H13 -2.505 -1.958 4.398 -2.535 -1.984 4.465 -167.4 -7.6 140.2 7.3
H14 0.209 -1.916 1.238 0.174 -1.900 1.227 15.1 -4.5 -15.8 -0.2
H15 1.199 -1.238 2.481 1.165 -1.277 2.532 89.6 -4.4 51.1 -0.1
H16 0.087 0.969 2.323 0.080 0.946 2.307 9.3 -35.2 -35.9 0.7
H17 -2.009 0.744 1.275 -2.087 0.682 1.259 -40.0 -14.6 38.4 1.7
H18 -1.306 -0.543 -0.016 -1.413 -0.389 0.027 -10.6 69.8 43.3 6.9
H19 -0.992 2.555 0.287 -0.952 2.604 0.308 1.6 95.0 53.3 2.9
H20 -1.577 1.789 -1.161 -1.440 1.731 -1.142 0.2 -11.2 22.6 0.6
H21 1.266 2.507 -0.695 1.227 2.404 -0.570 -31.8 -71.9 20.0 5.6
H22 1.975 0.542 -2.020 2.001 0.609 -2.008 43.3 -4.9 -4.5 0.4
H23 0.598 1.384 -2.897 0.590 1.418 -2.733 25.0 -4.3 47.0 3.7
H24 1.578 -1.404 -3.157 1.587 -1.428 -3.128 56.9 -2.3 3.7 0.3
H25 -0.033 -2.193 -3.039 -0.053 -2.107 -3.028 30.3 53.7 -8.6 2.0
H26 0.204 -0.601 -4.113 0.241 -0.635 -3.979 22.1 -26.7 46.7 4.0

Sum of the work: 153.5 kcal/mol. Energy above the relaxed shape: 167.3 kcal/mol

## CC(=O)OCC(=O)N(C)CN(C)C

atom x y z x0 y0 z0 Fx Fy Fz work
C1 -0.578 4.384 -0.720 -0.415 4.362 -0.790 123.7 -29.3 51.5 8.6
C2 -0.909 2.956 -0.341 -0.865 2.989 -0.406 49.5 166.8 152.4 -1.1
O3 -1.255 2.218 -1.097 -1.197 2.115 -1.163 -59.1 -157.6 -116.6 10.3
O4 -0.875 2.742 1.128 -0.847 2.831 0.936 25.1 159.1 -94.3 16.5
C5 -1.100 1.519 1.463 -1.061 1.496 1.351 59.9 -79.3 -182.6 12.3
C6 0.214 0.696 1.032 0.149 0.641 0.972 29.9 -5.7 -32.4 0.2
O7 1.369 1.141 0.584 1.169 1.161 0.562 -112.2 -21.0 49.1 10.5
N8 -0.108 -0.622 0.934 -0.004 -0.701 1.145 60.4 0.0 70.3 10.6
C9 -1.381 -1.256 1.509 -1.277 -1.304 1.500 58.1 -30.5 -11.7 3.8
C10 1.166 -1.480 0.626 1.013 -1.595 0.638 -515.6 -393.3 86.8 62.6
N11 0.498 -2.141 -0.517 0.568 -2.251 -0.580 111.1 -21.5 -69.6 7.3
C12 1.472 -3.209 -0.967 1.487 -3.323 -0.919 -181.8 -89.3 30.0 4.4
C13 0.533 -1.179 -1.729 0.469 -1.301 -1.680 -245.0 -184.5 38.9 20.0
H14 0.658 4.492 -0.661 0.670 4.392 -0.702 -67.3 -13.4 -2.1 0.3
H15 -0.766 4.622 -1.699 -0.700 4.565 -1.816 -23.7 6.1 -50.3 2.0
H16 -0.838 5.110 -0.023 -0.829 5.106 -0.116 -22.7 24.6 25.9 -1.4
H17 -1.950 1.221 0.856 -1.969 1.101 0.899 -4.3 -30.5 7.8 2.0
H18 -1.252 1.544 2.382 -1.176 1.532 2.433 -33.8 -17.5 191.7 3.7
H19 -1.777 -0.823 2.438 -1.756 -0.751 2.305 -5.5 16.6 -24.7 2.2
H20 -1.907 -1.422 0.577 -1.954 -1.370 0.648 -31.2 7.8 14.5 1.5
H21 -1.158 -2.291 1.878 -1.084 -2.314 1.853 10.0 17.4 -13.9 0.3
H22 1.783 -0.958 0.559 1.923 -1.005 0.494 399.9 312.9 -47.5 22.2
H23 1.227 -2.564 1.439 1.200 -2.369 1.384 6.5 89.3 -43.2 9.8
H24 1.003 -3.845 -1.765 1.128 -3.836 -1.810 5.9 26.7 1.3 0.5
H25 1.524 -4.031 -0.249 1.535 -4.042 -0.102 -5.4 7.1 21.4 1.5
H26 2.399 -3.114 -1.180 2.504 -2.956 -1.121 145.5 52.0 -39.7 10.6
H27 1.338 -0.850 -1.906 1.442 -0.849 -1.922 255.1 118.0 -42.8 13.7
H28 0.250 -1.784 -2.655 0.094 -1.819 -2.561 1.6 13.8 30.6 1.1
H29 -0.246 -0.564 -1.494 -0.222 -0.499 -1.432 -34.8 55.0 -0.6 1.4

Sum of the work: 237.1 kcal/mol. Energy above the relaxed shape: 217.6 kcal/mol

## COc1ccc(CSSCCC#N)cc1

atom x y z x0 y0 z0 Fx Fy Fz work
C1 -1.423 -2.310 -2.473 -1.423 -2.310 -2.473 0.9 -1.9 0.9 0.0
O2 -1.728 -0.932 -2.315 -1.728 -0.932 -2.315 1.3 -3.7 4.2 0.0
C3 -1.496 -0.388 -1.098 -1.496 -0.388 -1.098 -14.9 48.1 -30.7 0.0
C4 -1.106 -1.006 0.028 -1.092 -1.114 0.024 19.2 -156.7 -9.3 8.6
C5 -0.843 -0.444 1.217 -0.843 -0.444 1.217 4.6 41.5 36.2 0.0
C6 -0.981 0.936 1.319 -0.981 0.936 1.319 1.9 7.5 8.1 0.0
C7 -0.548 1.659 2.555 -0.548 1.659 2.555 -0.2 1.2 -0.9 0.0
S8 1.264 1.568 2.810 1.264 1.568 2.810 -0.5 -0.3 0.0 0.0
S9 2.041 2.385 1.122 2.041 2.385 1.122 0.2 0.3 0.2 0.0
C10 2.009 1.049 -0.113 2.009 1.049 -0.113 -0.8 -0.4 -0.2 0.0
C11 2.655 -0.242 0.375 2.655 -0.242 0.375 0.2 0.1 -0.2 0.0
C12 2.408 -1.328 -0.573 2.408 -1.328 -0.573 -0.3 -0.7 -0.5 0.0
N13 2.169 -2.168 -1.330 2.169 -2.168 -1.330 0.2 0.5 0.3 0.0
C14 -1.421 1.643 0.199 -1.421 1.643 0.199 0.1 -0.3 0.0 0.0
C15 -1.680 0.992 -0.998 -1.680 0.992 -0.998 -3.0 6.2 -7.1 0.0
H16 -2.071 -2.928 -1.849 -2.071 -2.928 -1.849 0.3 0.0 -0.2 0.0
H17 -1.609 -2.535 -3.517 -1.609 -2.535 -3.517 -0.2 0.3 -0.5 0.0
H18 -0.377 -2.509 -2.234 -0.377 -2.509 -2.234 -0.5 -0.1 -0.1 0.0
H19 -0.947 -2.182 -0.029 -0.947 -2.182 -0.029 -8.2 58.7 2.2 0.0
H20 -0.501 -1.010 2.074 -0.501 -1.010 2.074 -0.9 -2.7 -3.9 0.0
H21 -0.841 2.706 2.529 -0.841 2.706 2.529 0.1 0.3 0.4 0.0
H22 -0.949 1.204 3.461 -0.949 1.204 3.461 -0.1 0.0 0.3 0.0
H23 0.985 0.870 -0.431 0.985 0.870 -0.431 0.5 0.2 0.1 0.0
H24 2.562 1.464 -0.957 2.562 1.464 -0.957 0.1 0.1 -0.1 0.0
H25 3.727 -0.116 0.514 3.727 -0.116 0.514 0.1 0.0 0.1 0.0
H26 2.223 -0.525 1.336 2.223 -0.525 1.336 -0.1 -0.1 0.2 0.0
H27 -1.532 2.717 0.256 -1.532 2.717 0.256 0.0 0.2 0.0 0.0
H28 -2.004 1.535 -1.875 -2.004 1.535 -1.875 -0.1 1.5 0.5 0.0

Sum of the work: 8.6 kcal/mol. Energy above the relaxed shape: 9.0 kcal/mol

## CC(C)CC(=O)C[C@@H](O)C1CC1

atom x y z x0 y0 z0 Fx Fy Fz work
C1 -2.576 -1.037 -1.631 -2.577 -1.030 -1.695 58.9 -24.7 -27.6 0.8
C2 -0.989 -1.777 -1.566 -1.200 -1.680 -1.670 -172.2 79.9 -99.3 27.2
C3 -1.208 -2.963 -2.333 -1.195 -2.969 -2.482 119.1 -21.4 -156.2 12.5
C4 -0.714 -2.040 -0.261 -0.747 -1.977 -0.232 -18.1 124.2 102.3 5.7
C5 -0.753 -0.660 0.630 -0.653 -0.732 0.612 99.0 -108.5 -93.0 9.7
O6 -1.579 -0.499 1.406 -1.527 -0.437 1.406 -115.3 30.0 95.9 -2.1
C7 0.422 0.145 0.499 0.570 0.136 0.423 100.6 -2.8 -50.1 9.4
C8 0.435 1.486 1.107 0.464 1.497 1.097 62.1 15.6 11.2 0.9
O9 0.290 1.330 2.520 0.310 1.347 2.496 36.8 30.6 -18.3 0.8
C10 1.725 2.253 0.750 1.701 2.315 0.834 11.2 40.7 95.4 5.1
C11 2.949 2.260 1.708 2.920 2.121 1.688 -58.4 -33.5 14.4 3.0
C12 2.187 3.513 1.858 2.119 3.392 1.787 -3.2 -69.9 -69.6 6.8
H13 -3.245 -1.671 -1.155 -3.316 -1.689 -1.235 -27.7 -29.8 26.8 0.2
H14 -2.596 -0.100 -1.161 -2.597 -0.086 -1.152 2.3 30.7 15.0 0.3
H15 -2.937 -0.943 -2.653 -2.889 -0.838 -2.722 9.4 1.7 -4.1 0.5
H16 -0.576 -0.970 -2.064 -0.480 -0.991 -2.122 49.8 22.7 -20.9 2.8
H17 -1.466 -2.818 -3.532 -1.498 -2.778 -3.511 12.6 0.7 70.6 0.6
H18 -0.154 -3.537 -2.413 -0.206 -3.426 -2.496 -49.5 17.9 4.6 2.1
H19 -1.880 -3.623 -2.003 -1.895 -3.689 -2.053 -60.6 -54.0 39.0 1.3
H20 0.150 -2.495 -0.262 0.230 -2.464 -0.258 111.5 -56.4 25.7 3.6
H21 -1.460 -2.551 0.171 -1.464 -2.650 0.242 -56.1 -55.2 36.0 4.1
H22 0.729 0.155 -0.599 0.767 0.246 -0.647 -11.7 7.3 25.4 -0.5
H23 1.352 -0.345 0.940 1.426 -0.404 0.840 -30.9 -4.3 -7.3 -0.7
H24 -0.381 1.981 0.725 -0.406 2.026 0.687 -45.4 40.0 -16.7 1.8
H25 -0.432 0.757 2.454 -0.509 0.852 2.611 -48.5 -33.1 28.5 2.5
H26 1.929 2.485 -0.259 1.874 2.508 -0.217 -1.2 6.2 -20.2 -0.3
H27 2.805 1.548 2.551 2.832 1.432 2.514 11.7 14.4 -16.4 -0.4
H28 3.878 2.305 1.262 3.887 2.160 1.210 41.8 -4.3 -17.5 1.0
H29 1.696 3.580 2.747 1.518 3.516 2.674 -41.2 6.2 44.3 1.9
H30 2.527 4.392 1.423 2.542 4.294 1.372 13.3 29.2 -17.8 -0.9

Sum of the work: 99.6 kcal/mol. Energy above the relaxed shape: 104.4 kcal/mol